## Enthalpies of homolysis of C#CCC=NCS (calculated, gas phase, 298.15 K, from a machine-learned potential, ±0.4 kcal/mol)

bond: radicals formed | enthalpy of homolysis (kcal/mol)
C-H: [C]#CCC=NCS + [H] | 133.5
C-C: [C]#C + [CH2]C=NCS | 112.5
C-H: C#CC[C]=NCS + [H] | 99.1
S-H: C#CCC=NC[S] + [H] | 87.5
C-H: C#CCC=N[CH]S + [H] | 82.4
C-H: C#C[CH]C=NCS + [H] | 80.6
C-C: C#C[CH2] + [CH]=NCS | 79.0
C-N: C#CCC=[N] + [CH2]S | 69.1
C-S: C#CCC=N[CH2] + [SH] | 62.7